**Tautomers (computed, isolated molecules, 298.15 K, machine-learned potential, ±0.03 eV)**

{"tautomer_a": "CSc1cccc(C(=O)NCOC(C)=O)c1", "tautomer_b": "C=C(O)OCNC(=O)c1cccc(SC)c1", "delta_h_a_to_b_ev": 1.127, "delta_g_a_to_b_ev": 1.178, "b_at_equilibrium": "<1"}
{"tautomer_a": "CSc1cccc(C(=O)NCOC(C)=O)c1", "tautomer_b": "C=C(O)OCN=C(O)c1cccc(SC)c1", "delta_h_a_to_b_ev": 1.728, "delta_g_a_to_b_ev": 1.766, "b_at_equilibrium": "<1"}
{"tautomer_a": "CSc1cccc(C(=O)NCOC(C)=O)c1", "tautomer_b": "CSc1cccc(C(O)=NCOC(C)=O)c1", "delta_h_a_to_b_ev": 0.532, "delta_g_a_to_b_ev": 0.563, "b_at_equilibrium": "<1"}
{"tautomer_a": "CSc1cccc(C(=O)NCS)c1", "tautomer_b": "CSc1cccc(C(O)=NCS)c1", "delta_h_a_to_b_ev": 0.560, "delta_g_a_to_b_ev": 0.566, "b_at_equilibrium": "<1"}